**Computed bond lengths and angles (gas phase, atoms numbered as in the SMILES, hydrogens last)**

O=[N+]([O-])c1ccc([C@@H]2C=C[C@H](F)C=C2)cc1

{"bond": "O1=N2", "length_angstrom": 1.222}
{"bond": "N2-O3", "length_angstrom": 1.222}
{"bond": "N2-C4", "length_angstrom": 1.468}
{"bond": "C4:C5", "length_angstrom": 1.384}
{"bond": "C5:C6", "length_angstrom": 1.390}
{"bond": "C6:C7", "length_angstrom": 1.392}
{"bond": "C7-C8", "length_angstrom": 1.518}
{"bond": "C8-C9", "length_angstrom": 1.501}
{"bond": "C9=C10", "length_angstrom": 1.332}
{"bond": "C10-C11", "length_angstrom": 1.490}
{"bond": "C11-F12", "length_angstrom": 1.406}
{"bond": "C11-C13", "length_angstrom": 1.490}
{"bond": "C13=C14", "length_angstrom": 1.332}
{"bond": "C7:C15", "length_angstrom": 1.397}
{"bond": "C15:C16", "length_angstrom": 1.386}
{"bond": "C16:C4", "length_angstrom": 1.388}
{"bond": "C14-C8", "length_angstrom": 1.500}

{"angle": "O1-N2-O3", "value_degrees": 124.8}
{"angle": "O1-N2-C4", "value_degrees": 117.6}
{"angle": "O3-N2-C4", "value_degrees": 117.6}
{"angle": "N2-C4-C5", "value_degrees": 118.8}
{"angle": "N2-C4-C16", "value_degrees": 118.9}
{"angle": "C5-C4-C16", "value_degrees": 122.3}
{"angle": "C4-C5-C6", "value_degrees": 118.3}
{"angle": "C5-C6-C7", "value_degrees": 120.8}
{"angle": "C6-C7-C8", "value_degrees": 121.0}
{"angle": "C6-C7-C15", "value_degrees": 119.3}
{"angle": "C8-C7-C15", "value_degrees": 119.7}
{"angle": "C7-C8-C9", "value_degrees": 110.1}
{"angle": "C7-C8-C14", "value_degrees": 110.3}
{"angle": "C9-C8-C14", "value_degrees": 112.4}

O=[N+]([O-])c1ccc([C@@H]2C=C[C@@H](F)C=C2)cc1

{"bond": "O1=N2", "length_angstrom": 1.222}
{"bond": "N2-O3", "length_angstrom": 1.222}
{"bond": "N2-C4", "length_angstrom": 1.468}
{"bond": "C4:C5", "length_angstrom": 1.384}
{"bond": "C5:C6", "length_angstrom": 1.390}
{"bond": "C6:C7", "length_angstrom": 1.392}
{"bond": "C7-C8", "length_angstrom": 1.518}
{"bond": "C8-C9", "length_angstrom": 1.500}
{"bond": "C9=C10", "length_angstrom": 1.332}
{"bond": "C10-C11", "length_angstrom": 1.490}
{"bond": "C11-F12", "length_angstrom": 1.404}
{"bond": "C11-C13", "length_angstrom": 1.490}
{"bond": "C13=C14", "length_angstrom": 1.332}
{"bond": "C7:C15", "length_angstrom": 1.396}
{"bond": "C15:C16", "length_angstrom": 1.386}
{"bond": "C16:C4", "length_angstrom": 1.388}
{"bond": "C14-C8", "length_angstrom": 1.500}

{"angle": "O1-N2-O3", "value_degrees": 124.8}
{"angle": "O1-N2-C4", "value_degrees": 117.6}
{"angle": "O3-N2-C4", "value_degrees": 117.6}
{"angle": "N2-C4-C5", "value_degrees": 118.8}
{"angle": "N2-C4-C16", "value_degrees": 118.9}
{"angle": "C5-C4-C16", "value_degrees": 122.3}
{"angle": "C4-C5-C6", "value_degrees": 118.3}
{"angle": "C5-C6-C7", "value_degrees": 120.9}
{"angle": "C6-C7-C8", "value_degrees": 120.8}
{"angle": "C6-C7-C15", "value_degrees": 119.2}
{"angle": "C8-C7-C15", "value_degrees": 120.0}
{"angle": "C7-C8-C9", "value_degrees": 110.9}
{"angle": "C7-C8-C14", "value_degrees": 110.8}
{"angle": "C9-C8-C14", "value_degrees": 112.4}

OB(O)[C@@H]1C=C[C@H](B(O)O)C=C1

{"bond": "O1-B2", "length_angstrom": 1.355}
{"bond": "B2-O3", "length_angstrom": 1.365}
{"bond": "B2-C4", "length_angstrom": 1.595}
{"bond": "C4-C5", "length_angstrom": 1.503}
{"bond": "C5=C6", "length_angstrom": 1.334}
{"bond": "C6-C7", "length_angstrom": 1.510}
{"bond": "C7-B8", "length_angstrom": 1.584}
{"bond": "B8-O9", "length_angstrom": 1.367}
{"bond": "B8-O10", "length_angstrom": 1.364}
{"bond": "C7-C11", "length_angstrom": 1.505}
{"bond": "C11=C12", "length_angstrom": 1.334}
{"bond": "C12-C4", "length_angstrom": 1.502}

{"angle": "O1-B2-O3", "value_degrees": 118.6}
{"angle": "O1-B2-C4", "value_degrees": 123.6}
{"angle": "O3-B2-C4", "value_degrees": 117.8}
{"angle": "B2-C4-C5", "value_degrees": 110.1}
{"angle": "B2-C4-C12", "value_degrees": 111.2}
{"angle": "C5-C4-C12", "value_degrees": 110.8}
{"angle": "C4-C5-C6", "value_degrees": 123.8}
{"angle": "C5-C6-C7", "value_degrees": 123.2}
{"angle": "C6-C7-B8", "value_degrees": 108.3}
{"angle": "C6-C7-C11", "value_degrees": 110.9}
{"angle": "B8-C7-C11", "value_degrees": 111.8}
{"angle": "C7-B8-O9", "value_degrees": 118.4}
{"angle": "C7-B8-O10", "value_degrees": 124.6}
{"angle": "O9-B8-O10", "value_degrees": 117.0}

OB(O)[C@@H]1C=C[C@H](C(F)(F)F)C=C1

{"bond": "O1-B2", "length_angstrom": 1.360}
{"bond": "B2-O3", "length_angstrom": 1.358}
{"bond": "B2-C4", "length_angstrom": 1.597}
{"bond": "C4-C5", "length_angstrom": 1.497}
{"bond": "C5=C6", "length_angstrom": 1.333}
{"bond": "C6-C7", "length_angstrom": 1.503}
{"bond": "C7-C8", "length_angstrom": 1.517}
{"bond": "C8-F9", "length_angstrom": 1.337}
{"bond": "C8-F10", "length_angstrom": 1.347}
{"bond": "C8-F11", "length_angstrom": 1.336}
{"bond": "C7-C12", "length_angstrom": 1.503}
{"bond": "C12=C13", "length_angstrom": 1.333}
{"bond": "C13-C4", "length_angstrom": 1.499}

{"angle": "O1-B2-O3", "value_degrees": 118.9}
{"angle": "O1-B2-C4", "value_degrees": 118.3}
{"angle": "O3-B2-C4", "value_degrees": 122.8}
{"angle": "B2-C4-C5", "value_degrees": 110.6}
{"angle": "B2-C4-C13", "value_degrees": 109.0}
{"angle": "C5-C4-C13", "value_degrees": 111.5}
{"angle": "C4-C5-C6", "value_degrees": 124.1}
{"angle": "C5-C6-C7", "value_degrees": 122.8}
{"angle": "C6-C7-C8", "value_degrees": 110.5}
{"angle": "C6-C7-C12", "value_degrees": 112.6}
{"angle": "C8-C7-C12", "value_degrees": 110.7}
{"angle": "C7-C8-F9", "value_degrees": 111.6}
{"angle": "C7-C8-F10", "value_degrees": 112.3}
{"angle": "C7-C8-F11", "value_degrees": 111.7}

OB(O)[C@@H]1C=C[C@H](C(F)F)C=C1

{"bond": "O1-B2", "length_angstrom": 1.357}
{"bond": "B2-O3", "length_angstrom": 1.361}
{"bond": "B2-C4", "length_angstrom": 1.597}
{"bond": "C4-C5", "length_angstrom": 1.500}
{"bond": "C5=C6", "length_angstrom": 1.333}
{"bond": "C6-C7", "length_angstrom": 1.502}
{"bond": "C7-C8", "length_angstrom": 1.517}
{"bond": "C8-F9", "length_angstrom": 1.369}
{"bond": "C8-F10", "length_angstrom": 1.357}
{"bond": "C7-C11", "length_angstrom": 1.502}
{"bond": "C11=C12", "length_angstrom": 1.333}
{"bond": "C12-C4", "length_angstrom": 1.498}

{"angle": "O1-B2-O3", "value_degrees": 118.9}
{"angle": "O1-B2-C4", "value_degrees": 122.8}
{"angle": "O3-B2-C4", "value_degrees": 118.2}
{"angle": "B2-C4-C5", "value_degrees": 108.9}
{"angle": "B2-C4-C12", "value_degrees": 110.6}
{"angle": "C5-C4-C12", "value_degrees": 111.5}
{"angle": "C4-C5-C6", "value_degrees": 123.8}
{"angle": "C5-C6-C7", "value_degrees": 123.1}
{"angle": "C6-C7-C8", "value_degrees": 110.3}
{"angle": "C6-C7-C11", "value_degrees": 112.4}
{"angle": "C8-C7-C11", "value_degrees": 111.2}
{"angle": "C7-C8-F9", "value_degrees": 110.9}
{"angle": "C7-C8-F10", "value_degrees": 110.5}
{"angle": "F9-C8-F10", "value_degrees": 106.4}

OB(O)[C@@H]1C=C[C@@H](C(F)F)C=C1

{"bond": "O1-B2", "length_angstrom": 1.359}
{"bond": "B2-O3", "length_angstrom": 1.362}
{"bond": "B2-C4", "length_angstrom": 1.592}
{"bond": "C4-C5", "length_angstrom": 1.502}
{"bond": "C5=C6", "length_angstrom": 1.334}
{"bond": "C6-C7", "length_angstrom": 1.502}
{"bond": "C7-C8", "length_angstrom": 1.517}
{"bond": "C8-F9", "length_angstrom": 1.361}
{"bond": "C8-F10", "length_angstrom": 1.360}
{"bond": "C7-C11", "length_angstrom": 1.502}
{"bond": "C11=C12", "length_angstrom": 1.335}
{"bond": "C12-C4", "length_angstrom": 1.496}

{"angle": "O1-B2-O3", "value_degrees": 119.1}
{"angle": "O1-B2-C4", "value_degrees": 118.3}
{"angle": "O3-B2-C4", "value_degrees": 122.6}
{"angle": "B2-C4-C5", "value_degrees": 107.3}
{"angle": "B2-C4-C12", "value_degrees": 111.7}
{"angle": "C5-C4-C12", "value_degrees": 111.7}
{"angle": "C4-C5-C6", "value_degrees": 124.0}
{"angle": "C5-C6-C7", "value_degrees": 123.5}
{"angle": "C6-C7-C8", "value_degrees": 109.8}
{"angle": "C6-C7-C11", "value_degrees": 112.3}
{"angle": "C8-C7-C11", "value_degrees": 109.6}
{"angle": "C7-C8-F9", "value_degrees": 110.1}
{"angle": "C7-C8-F10", "value_degrees": 110.1}
{"angle": "F9-C8-F10", "value_degrees": 106.7}